Calculated conformers (gas phase, atoms numbered as in the SMILES, hydrogens last, ±0.004 eV)

CN[C@]12C[C@H](S[C@@H](C(C)=O)c3ccn[nH]3)C[C@@H]1C[C@@H](C)CO2:

| conformer | shape | ΔE (eV) |
| --- | --- | --- |
| 1 | C1-N2-C3-C4 -61°; C4-C5-S6-C7 87°; C5-S6-C7-C8 -70°; S6-C7-C8-C9 -79°; S6-C7-C11-C12 75°; N2 on C3 axial; C4 on C3 equatorial; C16 on C17 equatorial; C20 on C19 axial; hydrogen bond N15-H···O10 2.08 Å | 0.000 |
| 2 | C1-N2-C3-C4 -65°; C4-C5-S6-C7 163°; C5-S6-C7-C8 -73°; S6-C7-C8-C9 -84°; S6-C7-C11-C12 78°; hydrogen bond N15-H···O10 2.08 Å | 0.106 |
| 3 | C1-N2-C3-C4 -64°; C4-C5-S6-C7 169°; C5-S6-C7-C8 68°; S6-C7-C8-C9 -128°; S6-C7-C11-C12 104°; N2 on C3 axial; C4 on C3 equatorial; C16 on C17 equatorial; C20 on C19 axial | 0.129 |
| 4 | C1-N2-C3-C4 -79°; C4-C5-S6-C7 -73°; C5-S6-C7-C8 77°; S6-C7-C8-C9 -167°; S6-C7-C11-C12 -75°; N2 on C3 axial; C4 on C3 equatorial; C16 on C17 equatorial; C20 on C19 axial | 0.135 |

CN[C@]12CC[C@H]([C@H](OC)C(F)(F)F)[C@]1(SC)CS[C@H](C(F)F)C2:

| conformer | shape | ΔE (eV) |
| --- | --- | --- |
| 1 | C1-N2-C3-C4 -54°; C5-C6-C7-O8 173°; C6-C7-O8-C9 150°; C6-C7-C10-F11 166°; C6-C14-S15-C16 -71° | 0.000 |
| 2 | C1-N2-C3-C4 -54°; C5-C6-C7-O8 172°; C6-C7-O8-C9 149°; C6-C7-C10-F11 166°; C6-C14-S15-C16 -71° | 0.035 |
| 3 | C1-N2-C3-C4 -54°; C5-C6-C7-O8 173°; C6-C7-O8-C9 151°; C6-C7-C10-F11 -75°; C6-C14-S15-C16 47° | 0.165 |
| 4 | C1-N2-C3-C4 -48°; C5-C6-C7-O8 169°; C6-C7-O8-C9 147°; C6-C7-C10-F11 -76°; C6-C14-S15-C16 -80°; N2 on C3 axial; C4 on C3 equatorial; C6 on C14 equatorial; S15 on C14 axial; C20 on C19 axial | 0.182 |
| 5 | C1-N2-C3-C4 -45°; C5-C6-C7-O8 -79°; C6-C7-O8-C9 142°; C6-C7-C10-F11 68°; C6-C14-S15-C16 -80°; N2 on C3 axial; C4 on C3 equatorial; C6 on C14 equatorial; S15 on C14 axial; C20 on C19 axial; hydrogen bond N2-H···O8 1.94 Å | 0.186 |

CN[C@]12CC[C@H]([C@H](OC)C(F)(F)F)[C@@]1(SC)CS[C@@H](C(F)F)C2:

| conformer | shape | ΔE (eV) |
| --- | --- | --- |
| 1 | C1-N2-C3-C4 -50°; C5-C6-C7-O8 178°; C6-C7-O8-C9 145°; C6-C7-C10-F11 -71°; C6-C14-S15-C16 -56°; N2 on C3 axial; C4 on C3 equatorial; C6 on C14 axial; S15 on C14 equatorial; C20 on C19 equatorial | 0.000 |
| 2 | C1-N2-C3-C4 -68°; C5-C6-C7-O8 175°; C6-C7-O8-C9 143°; C6-C7-C10-F11 -73°; C6-C14-S15-C16 -64° | 0.092 |
| 3 | C1-N2-C3-C4 -61°; C5-C6-C7-O8 -178°; C6-C7-O8-C9 143°; C6-C7-C10-F11 -69°; C6-C14-S15-C16 172° | 0.129 |
| 4 | C1-N2-C3-C4 -71°; C5-C6-C7-O8 179°; C6-C7-O8-C9 -71°; C6-C7-C10-F11 -74°; C6-C14-S15-C16 90° | 0.133 |
| 5 | C1-N2-C3-C4 -69°; C5-C6-C7-O8 176°; C6-C7-O8-C9 -72°; C6-C7-C10-F11 46°; C6-C14-S15-C16 -65° | 0.215 |

CN[C@]12CC[C@H](/C=N/O)O[C@@]1(C)SC[C@@H](OC)C2:

| conformer | shape | ΔE (eV) |
| --- | --- | --- |
| 1 | C1-N2-C3-C4 -71°; C5-C6-C7-N8 13°; C7-N8-O9-H29 -180°; C14-C15-O16-C17 66°; N2 on C3 equatorial; C18 on C3 axial; C7 on C6 axial; C12 on C11 axial; S13 on C11 equatorial; N2 on C3 axial; C4 on C3 equatorial; O10 on C11 axial; C12 on C11 equatorial; O16 on C15 equatorial | 0.000 |
| 2 | C1-N2-C3-C4 -71°; C5-C6-C7-N8 130°; C7-N8-O9-H29 -180°; C14-C15-O16-C17 -161°; N2 on C3 equatorial; C18 on C3 axial; C7 on C6 axial; C12 on C11 axial; S13 on C11 equatorial; N2 on C3 axial; C4 on C3 equatorial; O10 on C11 axial; C12 on C11 equatorial; O16 on C15 equatorial | 0.017 |
| 3 | C1-N2-C3-C4 -66°; C5-C6-C7-N8 14°; C7-N8-O9-H29 179°; C14-C15-O16-C17 -76° | 0.068 |
| 4 | C1-N2-C3-C4 -172°; C5-C6-C7-N8 12°; C7-N8-O9-H29 -179°; C14-C15-O16-C17 -78°; N2 on C3 equatorial; C18 on C3 axial; C7 on C6 axial; C12 on C11 axial; S13 on C11 equatorial; N2 on C3 axial; C4 on C3 equatorial; O10 on C11 axial; C12 on C11 equatorial; O16 on C15 equatorial | 0.093 |

CN[C@]12CC[C@H](/C=N\O)O[C@]1(C)SC[C@@H](OC)C2:

| conformer | shape | ΔE (eV) |
| --- | --- | --- |
| 1 | C1-N2-C3-C4 -48°; C5-C6-C7-N8 78°; C7-N8-O9-H29 178°; C14-C15-O16-C17 -77°; N2 on C3 axial; C18 on C3 equatorial; C7 on C6 equatorial; C12 on C11 axial; S13 on C11 equatorial; N2 on C3 axial; C4 on C3 equatorial; O10 on C11 equatorial; C12 on C11 axial; O16 on C15 equatorial | 0.000 |
| 2 | C1-N2-C3-C4 -48°; C5-C6-C7-N8 78°; C7-N8-O9-H29 177°; C14-C15-O16-C17 -157°; N2 on C3 axial; C18 on C3 equatorial; C7 on C6 equatorial; C12 on C11 axial; S13 on C11 equatorial; N2 on C3 axial; C4 on C3 equatorial; O10 on C11 equatorial; C12 on C11 axial; O16 on C15 equatorial | 0.015 |
| 3 | C1-N2-C3-C4 -48°; C5-C6-C7-N8 78°; C7-N8-O9-H29 178°; C14-C15-O16-C17 65°; N2 on C3 axial; C18 on C3 equatorial; C7 on C6 equatorial; C12 on C11 axial; S13 on C11 equatorial; N2 on C3 axial; C4 on C3 equatorial; O10 on C11 equatorial; C12 on C11 axial; O16 on C15 equatorial | 0.114 |

CN[C@]12CC[C@H](N)[C@H]1CNC2:

| conformer | shape | ΔE (eV) |
| --- | --- | --- |
| 1 | C1-N2-C3-C4 -63°; C5-C6-N7-H21 51° | 0.000 |
| 2 | C1-N2-C3-C4 -67°; C5-C6-N7-H21 -54° | 0.010 |
| 3 | C1-N2-C3-C4 -66°; C5-C6-N7-H21 66° | 0.019 |
| 4 | C1-N2-C3-C4 58°; C5-C6-N7-H21 63° | 0.026 |
| 5 | C1-N2-C3-C4 -77°; C5-C6-N7-H21 179° | 0.055 |